Calculated geometry (isolated molecules, Å, at the energy minimum):

14
C3H5N3O3
O 0.0772 1.5823 -0.1752
C -0.1107 -0.0610 1.9123
O -0.7101 1.1704 -3.2317
N -0.1780 -0.5617 0.7232
H 0.0926 0.9942 2.0857
N 0.2830 0.6889 -2.7123
H -0.4849 -1.7924 2.8915
N -0.2842 -0.8142 2.9981
O 1.4392 0.9703 -2.9828
H 0.8997 -1.0075 -1.6554
H -0.8692 -0.8220 -1.8366
C 0.0677 -0.3107 -1.6395
C -0.0011 0.3825 -0.2925
H -0.2210 -0.4192 3.9151

Structure: N/C=N/C(=O)C[N+](=O)[O-]

29
C12H13NO3
H -1.9390 -2.2122 -3.5219
H -0.2107 -4.1837 -1.1654
C -1.2900 -4.1918 -1.0827
H -1.6953 -0.0026 -2.7340
O 3.5019 4.2156 3.0132
C 0.5126 1.3416 0.3357
H -3.1151 -3.3088 -1.5873
H 0.2079 -0.2019 1.8045
N 2.9544 3.1584 3.2955
H -1.3990 -2.0510 0.0248
C 2.1149 2.5325 2.2733
C -0.3116 0.7935 -0.7359
H -2.8916 -0.7356 -1.6779
H -1.7394 -4.9802 -0.4966
H -0.4164 -2.2469 -2.6422
C 0.6943 0.7341 1.5890
C -2.0350 -3.2681 -1.6924
C -1.0080 -0.3573 -0.7721
C -1.8338 -0.7539 -1.9596
C 1.1615 2.5634 0.0933
H 2.4617 4.1024 0.8641
C 1.9623 3.1647 1.0486
C -1.4965 -2.1446 -2.5262
C 1.4916 1.3270 2.5560
H -0.3807 1.4034 -1.6264
H 1.0300 3.0470 -0.8653
O 3.0602 2.5892 4.3732
H 1.6343 0.8690 3.5220
O -1.0254 -1.2029 0.2926

Structure: C=CCC/C(O)=C/c1ccc([N+](=O)[O-])cc1

29
C12H13NO3
C -0.8364 0.2896 -2.1903
H -0.3790 0.8730 -0.1952
C -0.7380 -1.5265 1.1353
O -1.8655 -1.4265 -5.1183
O 0.2019 -1.3902 3.3016
H -1.8739 -2.7907 -3.1579
H 1.0599 3.6971 0.8480
N -1.4487 -0.5032 -4.4336
C -1.5323 -2.0114 -2.4957
C 0.1718 -1.0235 1.9874
O -1.1761 0.6103 -4.8589
H -1.5524 -3.2129 -0.7322
C -0.8980 -1.2165 -0.2865
H 0.0556 1.7367 1.8341
H -0.6618 1.2640 -2.6182
H 1.4457 0.0048 0.6268
C 2.0034 3.3979 1.2867
C -1.2614 -0.7494 -3.0022
H 2.8541 4.0423 1.1205
H 2.1756 -0.4433 2.1640
H -1.4088 -2.2885 1.5210
C 2.1047 2.2840 2.0099
H 0.8060 1.2404 3.3431
C 0.9751 1.3397 2.2693
C 1.2676 -0.0551 1.6979
H 3.0661 2.0132 2.4343
C -1.3506 -2.2322 -1.1411
H -0.5381 -1.9752 3.4847
C -0.6664 0.0524 -0.8346

Structure: C=CCC/C(O)=C\c1ccc([N+](=O)[O-])cc1

32
C14H16ClP
C 3.3885 0.4068 -0.7745
H -2.9402 -3.9699 2.3256
H 0.3467 2.4203 -1.7497
C -1.5964 -2.5663 1.3880
H -0.7142 -3.1580 1.5970
H 2.5112 4.0608 -1.0575
C 0.8239 1.5484 -1.2885
Cl -5.5258 -2.8368 2.0304
C -0.1166 -0.8505 0.2457
H 4.4721 0.5045 -0.8364
H -4.7584 -0.4800 0.6547
H 0.0491 0.5550 1.9447
C 0.5810 1.5560 0.1828
C -3.8680 -1.0569 0.8561
C 0.3170 0.3002 -1.9388
C -2.6183 -0.6104 0.4510
H 3.1113 -0.5622 -1.1873
C -2.8421 -3.0309 1.8014
H -0.4069 -1.6590 -1.7918
C -0.0729 -0.7780 -1.2573
C -1.4689 -1.3580 0.7105
C -3.9676 -2.2692 1.5290
P 2.6283 1.7406 -1.7779
H -2.5298 0.3310 -0.0759
H 4.1494 3.4264 -0.9509
H 0.6285 -1.5810 0.5839
H 0.7530 2.4855 0.7110
H 2.9739 3.0235 0.3104
H 0.3151 0.2782 -3.0219
H 3.0831 0.4525 0.2714
C 0.1915 0.4821 0.8729
C 3.1025 3.1954 -0.7581

Structure: CP(C)[C@@H]1C=C[C@@H](c2ccc(Cl)cc2)C=C1

24
C10H9NO4
H 0.4964 2.6123 -3.7234
C -0.6344 -1.0280 0.0401
O 2.9731 2.4482 -0.7693
H 0.9878 -2.2141 2.5245
C -0.8743 1.0712 -3.0688
C -0.6896 -1.3541 4.3101
C 0.8363 0.7981 -0.8729
H -1.9885 -1.4106 2.6566
O -1.6169 -1.7263 -0.0105
H 0.3121 -1.5135 4.6879
C 0.2535 1.8771 -2.9729
H -2.0200 -0.5017 -2.1382
C -0.2957 -0.0031 -0.9871
H -1.4374 -1.0180 5.0131
H -0.3059 -2.9833 1.5692
C -1.1490 0.1347 -2.0805
C -0.9858 -1.5711 3.0307
O 0.2784 -1.0826 1.0162
O 2.5021 3.3487 -2.6826
C 0.0232 -2.0632 2.0485
N 2.2786 2.5720 -1.7662
H 1.5080 0.7096 -0.0352
C 1.0838 1.7221 -1.8735
H -1.5360 1.1755 -3.9157

Structure: C=CCOC(=O)c1cccc([N+](=O)[O-])c1

45
C13H27N3OS
H -1.5007 -1.6540 -0.5726
H -2.3978 0.5584 -0.9450
C 1.4548 -0.4377 -0.5181
H -0.9315 2.7054 0.3714
H -2.8020 0.7493 0.7681
C -2.7012 0.0296 -0.0443
H -1.9876 -2.9108 1.5006
C 0.7819 1.4944 0.8461
C -2.5316 -1.9954 1.2630
H 3.1513 -0.1458 -1.7803
C -3.8452 -2.3040 0.5560
H 0.3393 4.2018 1.6814
H -2.7284 -1.4668 2.2000
C 1.6873 2.3796 -0.0126
H 2.0095 3.2191 0.6048
H 1.7660 0.8577 -2.2055
N 0.8847 -1.5592 -1.2571
C 0.2004 -1.1823 -2.4810
H -4.6411 -2.5756 1.2452
H 3.4744 1.2382 0.2903
H 1.4142 1.8570 2.6209
H 1.3242 -3.4763 -1.9221
H -0.4246 -2.0135 -2.8087
H 3.5201 2.2625 -1.1431
N 0.0101 3.3907 2.1855
N 0.3527 0.3064 0.1206
C -0.4370 -0.6141 0.9633
H 2.6408 -2.3331 -2.2043
C 1.8438 -2.6162 -1.5006
H -0.6570 -0.1352 1.9163
C -1.7371 -1.0887 0.3293
C 2.8800 1.6137 -0.5444
O 1.4926 1.1023 2.0213
H 0.8869 -0.9333 -3.3018
H -0.7541 3.6973 2.7688
H -3.7183 -3.1068 -0.1681
S -4.3115 -0.7743 -0.3297
H 2.0810 -0.8910 0.2649
H 0.1678 -1.4922 1.2051
C 2.3434 0.4611 -1.3680
H -0.4398 -0.3235 -2.2891
H 2.3058 -2.9210 -0.5626
H 1.1030 2.7755 -0.8479
H -1.1378 1.7155 1.8137
C -0.4317 2.3353 1.2700

Structure: CN(C)[C@H]1CCC[C@@](O)(CN)N1C[C@H]1CCSC1